Calculated electron affinities of radicals (gas phase, 298.15 K, machine-learned potential, ±0.02 eV):

{"radical": "[CH2]C(=O)NC(C)CC(=O)OC", "anion": "[CH2-]C(=O)NC(C)CC(=O)OC", "electron_affinity_ev": 1.594}
{"radical": "N#Cc1nc2cnc(C[NH])cc2s1", "anion": "N#Cc1nc2cnc(C[NH-])cc2s1", "electron_affinity_ev": 1.601}
{"radical": "COC(=O)[CH]C(C)NC(C)=O", "anion": "COC(=O)[CH-]C(C)NC(C)=O", "electron_affinity_ev": 2.193}
{"radical": "[CH2]C(=O)Nc1ccc2cc(S(C)(=O)=O)oc2c1", "anion": "[CH2-]C(=O)Nc1ccc2cc(S(C)(=O)=O)oc2c1", "electron_affinity_ev": 2.307}
{"radical": "O=C(O)[C]1CC(=O)N(Cl)C1", "anion": "O=C(O)[C-]1CC(=O)N(Cl)C1", "electron_affinity_ev": 2.313}
{"radical": "CC(O)C([O])P(C)C", "anion": "CC(O)C([O-])P(C)C", "electron_affinity_ev": 2.492}
{"radical": "[O]Cc1nc(Cl)cc(C=O)n1", "anion": "O=Cc1cc(Cl)nc(C[O-])n1", "electron_affinity_ev": 2.584}
{"radical": "[CH2]S(=O)(=O)c1cc2ccc(NC(C)=O)cc2o1", "anion": "[CH2-]S(=O)(=O)c1cc2ccc(NC(C)=O)cc2o1", "electron_affinity_ev": 2.607}
{"radical": "O=C(O)C1[CH]C(=O)N(Cl)C1", "anion": "O=C(O)C1[CH-]C(=O)N(Cl)C1", "electron_affinity_ev": 2.640}
{"radical": "CC([O])C(O)P(C)C", "anion": "CC([O-])C(O)P(C)C", "electron_affinity_ev": 2.772}
{"radical": "COC(=O)CC(C)[N]C(C)=O", "anion": "COC(=O)CC(C)[N-]C(C)=O", "electron_affinity_ev": 2.944}
{"radical": "CC(=O)[N]c1ccc2cc(S(C)(=O)=O)oc2c1", "anion": "CC(=O)[N-]c1ccc2cc(S(C)(=O)=O)oc2c1", "electron_affinity_ev": 3.107}
{"radical": "[O]B(O)c1conn1", "anion": "[O-]B(O)c1conn1", "electron_affinity_ev": 3.694}
{"radical": "COC(Cl)(C#N)C[N]c1nnc(C#N)c(C)n1", "anion": "COC(Cl)(C#N)C[N-]c1nnc(C#N)c(C)n1", "electron_affinity_ev": 3.814}
{"radical": "[O]C(=O)C1CC(=O)N(Cl)C1", "anion": "O=C([O-])C1CC(=O)N(Cl)C1", "electron_affinity_ev": 4.076}
{"radical": "COc1cc([N+](=O)[O-])oc1C([O])=O", "anion": "COc1cc([N+](=O)[O-])oc1C(=O)[O-]", "electron_affinity_ev": 4.273}